Distorted molecules: calculated positions (Å) and forces (eV/Å, ±0.009); atoms in the order of the SMILES, hydrogens last

# CC(=O)Nc1ccc(CO)cc1

Energy above the relaxed shape: 0.372 eV

C1: at (0.406, 3.323, 2.789); force (-1.944, -0.454, -0.219)
C2: at (0.614, 1.935, 2.237); force (-1.133, 1.078, -0.269)
O3: at (1.385, 1.180, 2.754); force (0.962, -1.165, 0.307)
N4: at (-0.166, 1.663, 1.140); force (1.355, -2.478, -0.190)
C5: at (-0.125, 0.472, 0.322); force (-0.280, 1.056, 0.803)
C6: at (-0.911, 0.474, -0.836); force (-0.553, 2.321, 0.705)
C7: at (-0.980, -0.596, -1.643); force (-0.145, -2.029, -1.001)
C8: at (-0.271, -1.784, -1.334); force (-0.307, 0.606, -0.704)
C9: at (-0.368, -2.982, -2.266); force (2.128, 1.174, 1.162)
O10: at (-0.087, -2.653, -3.591); force (2.012, 1.229, -1.134)
C11: at (0.525, -1.758, -0.218); force (0.695, -1.028, 1.185)
C12: at (0.586, -0.658, 0.660); force (-0.041, -0.146, -0.607)
H13: at (1.107, 3.969, 2.339); force (0.823, 0.866, -0.373)
H14: at (-0.627, 3.693, 2.575); force (0.828, -0.168, 0.124)
H15: at (0.534, 3.280, 3.852); force (0.217, 0.081, 0.440)
H16: at (-0.755, 2.368, 0.829); force (-0.990, 1.226, -0.546)
H17: at (-1.503, 1.386, -1.056); force (0.438, -0.668, 0.046)
H18: at (-1.611, -0.608, -2.526); force (0.075, 0.179, 0.079)
H19: at (-1.331, -3.359, -2.249); force (-1.931, -0.845, -0.061)
H20: at (0.326, -3.736, -1.899); force (-0.011, -0.284, 0.103)
H21: at (0.816, -2.195, -3.638); force (-2.074, -1.075, 0.244)
H22: at (1.088, -2.672, 0.073); force (-0.389, 0.728, -0.314)
H23: at (1.167, -0.652, 1.556); force (0.268, -0.205, 0.219)

# COC(=O)/C=C/C=C/C=C\P(C)C

Energy above the relaxed shape: 1.115 eV

C1: at (1.288, -5.220, -4.013); force (-4.322, 1.811, 1.822)
O2: at (0.688, -4.698, -2.686); force (2.162, -0.157, -2.893)
C3: at (0.857, -3.364, -2.632); force (-2.405, 0.732, 2.567)
O4: at (1.160, -2.563, -3.473); force (0.822, -0.823, -0.797)
C5: at (0.311, -2.932, -1.284); force (1.356, 0.199, -1.896)
C6: at (0.297, -1.635, -0.969); force (-1.133, -0.404, 0.215)
C7: at (-0.274, -1.205, 0.256); force (-0.526, 1.667, 2.877)
C8: at (-0.305, 0.143, 0.636); force (0.080, -2.040, -0.790)
C9: at (-0.751, 0.592, 1.935); force (-0.592, -0.716, 0.559)
C10: at (-0.811, 1.882, 2.297); force (0.369, 1.215, -0.480)
P11: at (-0.317, 3.369, 1.241); force (0.200, -1.213, 0.434)
C12: at (0.828, 4.197, 2.427); force (-0.684, -1.783, 1.581)
C13: at (-1.772, 4.370, 1.569); force (-1.827, 0.607, -0.953)
H14: at (2.206, -4.845, -4.164); force (3.500, 0.862, 0.027)
H15: at (0.684, -4.799, -4.793); force (-0.498, 0.008, -0.363)
H16: at (1.142, -6.227, -3.927); force (0.167, -2.440, 0.060)
H17: at (-0.045, -3.695, -0.654); force (-0.288, -0.675, 0.819)
H18: at (0.532, -0.881, -1.686); force (0.570, 0.234, -0.408)
H19: at (-0.642, -1.966, 1.034); force (0.648, 1.067, -1.368)
H20: at (0.013, 0.901, -0.096); force (-0.066, -0.336, 0.448)
H21: at (-1.120, -0.152, 2.705); force (0.565, 0.644, -1.200)
H22: at (-1.207, 2.103, 3.277); force (-0.002, 0.165, 0.245)
H23: at (0.308, 4.311, 3.427); force (0.683, -0.090, -0.998)
H24: at (1.148, 5.141, 2.089); force (0.332, 1.119, -0.530)
H25: at (1.699, 3.527, 2.546); force (-0.308, 0.444, 0.058)
H26: at (-1.617, 5.380, 1.123); force (-0.165, -0.634, 0.422)
H27: at (-2.709, 3.942, 1.106); force (1.107, 0.346, 0.144)
H28: at (-2.027, 4.454, 2.617); force (0.252, 0.193, 0.400)

# OCC/C(=N/O)c1ccco1

Energy above the relaxed shape: 2.253 eV

O1: at (-0.768, 2.662, 1.577); force (-1.227, -3.141, -0.938)
C2: at (0.037, 2.453, 0.338); force (-0.162, -6.659, 4.607)
C3: at (-0.685, 1.476, -0.612); force (1.507, 3.284, -3.852)
C4: at (-0.873, 0.146, -0.158); force (3.891, -3.404, 0.758)
N5: at (-1.866, -0.033, 0.547); force (-5.026, -1.877, 2.862)
O6: at (-2.041, -1.413, 1.090); force (0.547, 0.911, -0.479)
C7: at (0.275, -0.861, -0.241); force (-4.079, 7.763, -2.764)
C8: at (0.424, -2.078, 0.052); force (1.263, -6.643, 3.301)
C9: at (1.763, -2.418, -0.346); force (-0.203, 2.497, -2.632)
C10: at (2.169, -1.322, -1.142); force (-1.818, -1.702, 2.433)
O11: at (1.222, -0.322, -1.061); force (1.717, -1.682, 0.348)
H12: at (-1.310, 1.742, 1.746); force (1.992, 3.286, -0.764)
H13: at (0.204, 3.327, -0.064); force (0.762, 4.531, -2.091)
H14: at (1.018, 1.952, 0.713); force (-1.331, 1.011, -0.904)
H15: at (-0.113, 1.417, -1.662); force (-1.033, 0.340, 2.316)
H16: at (-1.628, 1.963, -0.853); force (-0.235, -0.274, 0.095)
H17: at (-2.916, -1.488, 1.530); force (0.816, 1.064, -0.697)
H18: at (-0.214, -2.754, 0.673); force (0.629, 1.145, -0.871)
H19: at (2.206, -3.365, -0.276); force (0.676, -0.831, 0.124)
H20: at (3.024, -1.123, -1.690); force (1.314, 0.382, -0.853)

# O=CC[C@@H](CC1CC1)C1CC1

Energy above the relaxed shape: 4.649 eV

O1: at (2.557, 1.388, 1.277); force (6.530, -6.140, -0.781)
C2: at (1.735, 2.126, 1.387); force (-8.987, 8.600, 0.407)
C3: at (0.187, 2.097, 0.628); force (2.172, -6.389, 9.493)
C4: at (0.063, 0.741, 0.080); force (-6.063, 1.448, -0.487)
C5: at (-0.211, -0.315, 1.029); force (2.678, -3.715, 2.782)
C6: at (-0.191, -1.748, 0.354); force (-2.517, -1.159, 0.655)
C7: at (1.078, -2.506, 0.094); force (-0.299, 4.311, 4.823)
C8: at (0.230, -3.034, 1.244); force (4.139, 8.188, 0.818)
C9: at (-1.150, 0.718, -0.856); force (-0.187, 3.268, -1.258)
C10: at (-0.977, 1.606, -2.149); force (1.997, -3.274, -0.067)
C11: at (-1.205, 0.062, -2.171); force (2.777, 3.669, 2.627)
H12: at (1.802, 3.181, 1.965); force (0.291, -1.704, -0.567)
H13: at (0.191, 2.860, 0.100); force (-0.182, 6.681, -5.334)
H14: at (-0.513, 2.261, 1.553); force (1.028, -0.205, -1.691)
H15: at (0.854, 0.519, -0.450); force (4.265, -1.204, -2.809)
H16: at (-1.153, -0.219, 1.597); force (0.521, 0.229, -0.184)
H17: at (0.732, -0.360, 1.772); force (-2.192, 0.046, -0.987)
H18: at (-1.119, -1.964, -0.312); force (1.836, 0.353, 1.133)
H19: at (1.137, -3.008, -0.742); force (0.732, -2.423, -4.132)
H20: at (1.867, -1.745, 0.406); force (-0.298, -1.919, -0.620)
H21: at (0.645, -2.696, 2.252); force (-0.769, -0.756, -1.401)
H22: at (-0.306, -3.829, 1.249); force (-3.201, -5.014, -0.472)
H23: at (-2.071, 1.091, -0.436); force (-0.292, -0.700, 0.603)
H24: at (-1.773, 2.094, -2.659); force (-0.175, 0.853, 0.145)
H25: at (0.109, 1.724, -2.410); force (-1.435, 0.753, 0.061)
H26: at (-2.035, -0.344, -2.452); force (-4.901, -2.042, -1.817)
H27: at (-0.382, -0.509, -2.287); force (2.534, -1.755, -0.942)